# Conformers (computed, isolated molecules, atoms numbered as in the SMILES, hydrogens last, from a machine-learned potential, ±0.1 kcal/mol)

## N#CC/C=N\Cc1cccs1

conformer: shape | relative energy (kcal/mol)
1: C2-C3-C4-N5 173°; C4-N5-C6-C7 76°; N5-C6-C7-C8 -134° | 0.00
2: C2-C3-C4-N5 172°; C4-N5-C6-C7 75°; N5-C6-C7-C8 31° | 0.18
3: C2-C3-C4-N5 161°; C4-N5-C6-C7 69°; N5-C6-C7-C8 35° | 0.19
4: C2-C3-C4-N5 141°; C4-N5-C6-C7 93°; N5-C6-C7-C8 91° | 0.63
5: C2-C3-C4-N5 -115°; C4-N5-C6-C7 76°; N5-C6-C7-C8 -125° | 1.04

## CC(=O)NC(=S)CP(C)C

1: C1-C2-N4-C5 -175°; C2-N4-C5-S6 177°; N4-C5-C7-P8 -89°; C5-C7-P8-C9 -66° | 0.00
2: C1-C2-N4-C5 -175°; C2-N4-C5-S6 -178°; N4-C5-C7-P8 74°; C5-C7-P8-C9 89° | 0.12
3: C1-C2-N4-C5 176°; C2-N4-C5-S6 -178°; N4-C5-C7-P8 99°; C5-C7-P8-C9 -54° | 1.97
4: C1-C2-N4-C5 -5°; C2-N4-C5-S6 -5°; N4-C5-C7-P8 64°; C5-C7-P8-C9 170° | 2.05
5: C1-C2-N4-C5 -3°; C2-N4-C5-S6 0°; N4-C5-C7-P8 88°; C5-C7-P8-C9 56° | 2.30

## C=Cc1ccsc1

conformer: shape; relative energy (kcal/mol)
1: C1-C2-C3-C4 0°; 0.00
2: C1-C2-C3-C4 -180°; 1.07

## O=C(CCl)CCC(=O)c1ccc(Cl)cc1

conformer: shape | relative energy (kcal/mol)
1: O1-C2-C3-Cl4 -134°; O1-C2-C5-C6 -35°; C2-C5-C6-C7 -64°; C5-C6-C7-O8 1°; C6-C7-C9-C10 -1° | 0.00
2: O1-C2-C3-Cl4 -6°; O1-C2-C5-C6 -39°; C2-C5-C6-C7 -65°; C5-C6-C7-O8 1°; C6-C7-C9-C10 179° | 1.16
3: O1-C2-C3-Cl4 114°; O1-C2-C5-C6 -9°; C2-C5-C6-C7 175°; C5-C6-C7-O8 -1°; C6-C7-C9-C10 -179° | 2.19

## O=C(Cc1ccc(F)cc1)[C@@H](O)F

1: O1-C2-C3-C4 126°; C2-C3-C4-C5 100°; O1-C2-C11-O12 -4°; C2-C11-O12-H21 17°; hydrogen bond O12-H···O1 2.04 Å | 0.00
2: O1-C2-C3-C4 1°; C2-C3-C4-C5 -88°; O1-C2-C11-O12 -9°; C2-C11-O12-H21 20°; hydrogen bond O12-H···O1 2.05 Å | 0.96
3: O1-C2-C3-C4 4°; C2-C3-C4-C5 109°; O1-C2-C11-O12 -9°; C2-C11-O12-H21 19°; hydrogen bond O12-H···O1 2.05 Å | 0.98
4: O1-C2-C3-C4 -68°; C2-C3-C4-C5 79°; O1-C2-C11-O12 -3°; C2-C11-O12-H21 17°; hydrogen bond O12-H···O1 2.06 Å | 1.29
5: O1-C2-C3-C4 -75°; C2-C3-C4-C5 70°; O1-C2-C11-O12 -1°; C2-C11-O12-H21 16°; hydrogen bond O12-H···O1 2.06 Å | 1.34

## C#CC(=O)CCC(=O)C(C)=O

1: C2-C3-C5-C6 179°; C3-C5-C6-C7 -65°; C5-C6-C7-O8 -21°; C6-C7-C9-C10 -170° | 0.00
2: C2-C3-C5-C6 178°; C3-C5-C6-C7 -67°; C5-C6-C7-O8 -16°; C6-C7-C9-C10 -171° | 0.01
3: C2-C3-C5-C6 -165°; C3-C5-C6-C7 -45°; C5-C6-C7-O8 146°; C6-C7-C9-C10 159° | 0.74
4: C2-C3-C5-C6 180°; C3-C5-C6-C7 -180°; C5-C6-C7-O8 0°; C6-C7-C9-C10 -180° | 1.36